Computed bonds broken and formed (gas phase, 298.15 K, bond dissociation enthalpies in kJ/mol, from a machine-learned potential, ±2 kJ/mol)

NC(=O)C1CCC(=O)C(C(=O)O)C1 + chloromethane (CCl) → CC1CCC(=O)C(C(=O)O)C1 + NC(=O)Cl; broken C-C in NC(=O)C1CCC(=O)C(C(=O)O)C1 363.4, C-Cl in chloromethane (CCl) 349.7; formed C-C in CC1CCC(=O)C(C(=O)O)C1 375.8, C-Cl in NC(=O)Cl 353.2; ΔH 713.1 - 729.0 = -15.9 kJ/mol

NC(=O)C1CCC(=O)C(C(N)=O)C1 + ammonia (N) → hydrazine (NN) + NC(=O)C1CCC(=O)C(C=O)C1; broken N-C in NC(=O)C1CCC(=O)C(C(N)=O)C1 426.4, N-H in ammonia (N) 448.6; formed N-N in hydrazine (NN) 273.5, C-H in NC(=O)C1CCC(=O)C(C=O)C1 376.6; ΔH 875.0 - 650.1 = 224.9 kJ/mol